## Enthalpies of isomers of C10H12F2N4O3S2 (calculated, gas phase, 298.15 K, from a machine-learned potential, ±0.3 kcal/mol)

| isomer | ΔH relative to the lowest isomer listed (kcal/mol) |
| --- | --- |
| CNC(=O)/C=C(/SC)C(F)(F)OC(=O)c1snnc1CN | 0.0 |
| CNC(=O)/C=C(\SC)C(F)(F)OC(=O)c1snnc1CN | 1.8 |